## Electron affinities of radicals, computed (gas phase, 298.15 K, ±1.8 kJ/mol)

radical      anion         electron affinity (kJ/mol)
[O]CCC=NCF   [O-]CCC=NCF   213
[O]CCN=CCF   [O-]CCN=CCF   219
[O]CCN=CCBr  [O-]CCN=CCBr  224
OCCC=NC[S]   OCCC=NC[S-]   229
[O]CC=NCF    [O-]CC=NCF    234
[O]CCC=NCBr  [O-]CCC=NCBr  239